Conformers, computed (isolated molecules, atoms numbered as in the SMILES, hydrogens last, ±0.4 kJ/mol):

**COc1ccc(C[C@@H](CN)CCl)cc1**

conformer: shape, ΔE (kJ/mol)
- 1: C1-O2-C3-C4 -179°; C5-C6-C7-C8 101°; C6-C7-C8-C9 176°; C7-C8-C9-N10 177°; C8-C9-N10-H25 -80°, 0.00
- 2: C1-O2-C3-C4 -178°; C5-C6-C7-C8 -74°; C6-C7-C8-C9 176°; C7-C8-C9-N10 180°; C8-C9-N10-H25 52°, 1.80
- 3: C1-O2-C3-C4 180°; C5-C6-C7-C8 88°; C6-C7-C8-C9 -64°; C7-C8-C9-N10 -170°; C8-C9-N10-H25 -171°, 2.44
- 4: C1-O2-C3-C4 1°; C5-C6-C7-C8 88°; C6-C7-C8-C9 -62°; C7-C8-C9-N10 -57°; C8-C9-N10-H25 179°, 2.94
- 5: C1-O2-C3-C4 1°; C5-C6-C7-C8 -77°; C6-C7-C8-C9 174°; C7-C8-C9-N10 -66°; C8-C9-N10-H25 168°, 3.26

**COCCO[C@@H]1CCC[C@@H]([Si](C)(C)C)[C@@]1(C(=O)OCO)C(F)F**

- 1: C1-O2-C3-C4 176°; O2-C3-C4-O5 -69°; C3-C4-O5-C6 -79°; C4-O5-C6-C7 -88°; C9-C10-Si11-C12 -70°; O5 on C6 axial; Si11 on C10 equatorial; C16 on C15 equatorial; C21 on C15 axial; hydrogen bond O20-H···O17 2.18 Å, 0.00
- 2: C1-O2-C3-C4 179°; O2-C3-C4-O5 179°; C3-C4-O5-C6 -179°; C4-O5-C6-C7 -84°; C9-C10-Si11-C12 171°; O5 on C6 axial; Si11 on C10 equatorial; C16 on C15 equatorial; C21 on C15 axial; hydrogen bond O20-H···O17 2.21 Å, 3.10
- 3: C1-O2-C3-C4 -65°; O2-C3-C4-O5 -59°; C3-C4-O5-C6 -89°; C4-O5-C6-C7 -90°; C9-C10-Si11-C12 -72°; O5 on C6 axial; Si11 on C10 equatorial; C16 on C15 equatorial; C21 on C15 axial; hydrogen bond O20-H···O17 2.19 Å, 7.13
- 4: C1-O2-C3-C4 -178°; O2-C3-C4-O5 60°; C3-C4-O5-C6 65°; C4-O5-C6-C7 -105°; C9-C10-Si11-C12 173°; O5 on C6 axial; Si11 on C10 equatorial; C16 on C15 equatorial; C21 on C15 axial, 18.55
- 5: C1-O2-C3-C4 -179°; O2-C3-C4-O5 180°; C3-C4-O5-C6 78°; C4-O5-C6-C7 -120°; C9-C10-Si11-C12 170°; O5 on C6 axial; Si11 on C10 equatorial; C16 on C15 equatorial; C21 on C15 axial, 19.42

**COCCO[C@@H]1CCC[C@H]([Si](C)(C)C)[C@@]1(C(=O)OCO)C(F)F**

- 1: C1-O2-C3-C4 -178°; O2-C3-C4-O5 66°; C3-C4-O5-C6 112°; C4-O5-C6-C7 -89°; C9-C10-Si11-C12 -170°; O5 on C6 equatorial; Si11 on C10 equatorial; C16 on C15 axial; C21 on C15 equatorial; hydrogen bond O20-H···O17 2.18 Å, 0.00
- 2: C1-O2-C3-C4 -179°; O2-C3-C4-O5 180°; C3-C4-O5-C6 -87°; C4-O5-C6-C7 -85°; C9-C10-Si11-C12 135°; O5 on C6 equatorial; Si11 on C10 equatorial; C16 on C15 axial; C21 on C15 equatorial, 1.53
- 3: C1-O2-C3-C4 -175°; O2-C3-C4-O5 71°; C3-C4-O5-C6 167°; C4-O5-C6-C7 33°; C9-C10-Si11-C12 15°; O5 on C6 equatorial; Si11 on C10 equatorial; C16 on C15 axial; C21 on C15 equatorial; hydrogen bond O20-H···O17 2.22 Å, 2.45
- 4: C1-O2-C3-C4 175°; O2-C3-C4-O5 -74°; C3-C4-O5-C6 170°; C4-O5-C6-C7 -81°; C9-C10-Si11-C12 -102°; O5 on C6 equatorial; Si11 on C10 equatorial; C16 on C15 axial; C21 on C15 equatorial, 2.56
- 5: C1-O2-C3-C4 82°; O2-C3-C4-O5 -180°; C3-C4-O5-C6 176°; C4-O5-C6-C7 -98°; C9-C10-Si11-C12 -30°; O5 on C6 axial; Si11 on C10 axial; C16 on C15 equatorial; C21 on C15 axial, 12.68